Bond dissociation enthalpies (computed, gas phase, 298.15 K, machine-learned potential, ±1.9 kJ/mol)

CN=C(S)CCN

bond: radicals formed | bond dissociation enthalpy (kJ/mol)
- C-C: [CH2]C(S)=NC + [CH2]N | 314.1
- C-N: [CH3] (methyl radical) + [N]=C(S)CCN | 318.1
- C-S: CN=[C]CCN + [SH] (sulfanyl radical) | 319.7
- S-H: CN=C([S])CCN + [H] (hydrogen atom) | 356.4
- C-N: [CH2]CC(S)=NC + [NH2] (amino radical) | 361.6
- C-H: [CH2]N=C(S)CCN + [H] (hydrogen atom) | 367.2
- C-C: CN=[C]S + [CH2]CN | 370.9
- C-H: CN=C(S)[CH]CN + [H] (hydrogen atom) | 382.6
- C-H: CN=C(S)C[CH]N + [H] (hydrogen atom) | 383.9
- N-H: CN=C(S)CC[NH] + [H] (hydrogen atom) | 416.3

CN=C(S)Cc1ccncc1

- C-C: CN=[C]S + [CH2]c1ccncc1 | 319.8
- C-N: [CH3] (methyl radical) + [N]=C(S)Cc1ccncc1 | 320.6
- C-S: CN=[C]Cc1ccncc1 + [SH] (sulfanyl radical) | 325.9
- C-H: [CH2]N=C(S)Cc1ccncc1 + [H] (hydrogen atom) | 369.0
- S-H: CN=C([S])Cc1ccncc1 + [H] (hydrogen atom) | 369.8
- C-H: CN=C(S)[CH]c1ccncc1 + [H] (hydrogen atom) | 380.5
- C-C: [CH2]C(S)=NC + [c]1ccncc1 | 395.9
- C-H: CN=C(S)Cc1c[c]ncc1 + [H] (hydrogen atom) | 448.5
- C-H: CN=C(S)Cc1[c]cncc1 + [H] (hydrogen atom) | 473.2

CN=C([SiH3])CO

- C-N: [CH3] (methyl radical) + [N]=C([SiH3])CO | 299.4
- C-H: CN=C([SiH3])[CH]O + [H] (hydrogen atom) | 323.4
- C-C: CN=[C][SiH3] + [CH2]O | 333.4
- C-Si: CN=[C]CO + [SiH3] | 339.8
- C-O: [CH2]C([SiH3])=NC + [OH] (hydroxyl radical) | 358.1
- C-H: [CH2]N=C([SiH3])CO + [H] (hydrogen atom) | 367.6
- Si-H: CN=C([SiH2])CO + [H] (hydrogen atom) | 377.0
- O-H: CN=C([SiH3])C[O] + [H] (hydrogen atom) | 454.1

CN=C([SiH3])Cc1ccc(Cl)cc1

- C-C: CN=[C][SiH3] + [CH2]c1ccc(Cl)cc1 | 284.6
- C-N: [CH3] (methyl radical) + [N]=C([SiH3])Cc1ccc(Cl)cc1 | 285.4
- C-Si: CN=[C]Cc1ccc(Cl)cc1 + [SiH3] | 333.3
- C-H: CN=C([SiH3])[CH]c1ccc(Cl)cc1 + [H] (hydrogen atom) | 343.6
- C-H: [CH2]N=C([SiH3])Cc1ccc(Cl)cc1 + [H] (hydrogen atom) | 363.2
- Si-H: CN=C([SiH2])Cc1ccc(Cl)cc1 + [H] (hydrogen atom) | 374.8
- C-C: [CH2]C([SiH3])=NC + Clc1cc[c]cc1 | 387.5
- C-Cl: CN=C([SiH3])Cc1cc[c]cc1 + [Cl] (chlorine atom) | 406.4
- C-H: CN=C([SiH3])Cc1[c]cc(Cl)cc1 + [H] (hydrogen atom) | 472.4
- C-H: CN=C([SiH3])Cc1c[c]c(Cl)cc1 + [H] (hydrogen atom) | 478.3

CN=C([SiH3])Cc1ccncc1

- C-N: [CH3] (methyl radical) + [N]=C([SiH3])Cc1ccncc1 | 286.3
- C-C: CN=[C][SiH3] + [CH2]c1ccncc1 | 288.3
- C-Si: CN=[C]Cc1ccncc1 + [SiH3] | 332.9
- C-H: CN=C([SiH3])[CH]c1ccncc1 + [H] (hydrogen atom) | 348.5
- C-H: [CH2]N=C([SiH3])Cc1ccncc1 + [H] (hydrogen atom) | 363.0
- Si-H: CN=C([SiH2])Cc1ccncc1 + [H] (hydrogen atom) | 375.1
- C-C: [CH2]C([SiH3])=NC + [c]1ccncc1 | 382.9
- C-H: CN=C([SiH3])Cc1c[c]ncc1 + [H] (hydrogen atom) | 448.4
- C-H: CN=C([SiH3])Cc1[c]cncc1 + [H] (hydrogen atom) | 473.8

CN=CCB(O)O

- C-N: [CH3] (methyl radical) + [N]=CCB(O)O | 324.0
- C-H: CN=C[CH]B(O)O + [H] (hydrogen atom) | 363.6
- C-H: [CH2]N=CCB(O)O + [H] (hydrogen atom) | 376.2
- C-C: [CH]=NC + [CH2]B(O)O | 383.9
- C-H: CN=[C]CB(O)O + [H] (hydrogen atom) | 408.6
- C-B: [CH2]C=NC + O[B]O | 412.5
- O-H: CN=CCB([O])O + [H] (hydrogen atom) | 486.6
- B-O: CN=CC[B]O + [OH] (hydroxyl radical) | 629.2

CN=CCC(=O)OC

- C-N: [CH3] (methyl radical) + COC(=O)CC=[N] | 314.4
- C-C: [CH2]C=NC + CO[C]=O | 342.0
- C-C: [CH]=NC + [CH2]C(=O)OC | 357.7
- C-H: CN=C[CH]C(=O)OC + [H] (hydrogen atom) | 358.8
- C-O: CN=CCC([O])=O + [CH3] (methyl radical) | 370.1
- C-H: [CH2]N=CCC(=O)OC + [H] (hydrogen atom) | 373.0
- C-H: CN=[C]CC(=O)OC + [H] (hydrogen atom) | 412.4
- C-H: [CH2]OC(=O)CC=NC + [H] (hydrogen atom) | 416.6
- C-O: CN=CC[C]=O + C[O] (methoxy radical) | 420.1

CN=CCC(F)(F)F

- C-N: [CH3] (methyl radical) + [N]=CCC(F)(F)F | 318.4
- C-C: [CH2]C=NC + F[C](F)F | 371.4
- C-H: [CH2]N=CCC(F)(F)F + [H] (hydrogen atom) | 372.4
- C-C: [CH]=NC + [CH2]C(F)(F)F | 383.9
- C-H: CN=C[CH]C(F)(F)F + [H] (hydrogen atom) | 385.1
- C-H: CN=[C]CC(F)(F)F + [H] (hydrogen atom) | 410.0
- C-F: CN=CC[C](F)F + [F] (fluorine atom) | 533.6